# Conformers of CC(C)N(C[P@](C)S[C@H]1CCCCN1)C(=O)c1ccccc1, calculated (gas phase, atoms numbered as in the SMILES, hydrogens last, ±0.4 kJ/mol)

{"conformer": "1", "shape": "C1-C2-N4-C5 -60°; C2-N4-C5-P6 -125°; N4-C5-P6-C7 -128°; C5-P6-S8-C9 -110°; P6-S8-C9-C10 170°; S8 on C9 equatorial", "delta_e_kj_per_mol": 0.00}
{"conformer": "2", "shape": "C1-C2-N4-C5 -62°; C2-N4-C5-P6 -120°; N4-C5-P6-C7 -130°; C5-P6-S8-C9 -155°; P6-S8-C9-C10 170°; S8 on C9 equatorial", "delta_e_kj_per_mol": 1.90}
{"conformer": "3", "shape": "C1-C2-N4-C5 70°; C2-N4-C5-P6 -132°; N4-C5-P6-C7 169°; C5-P6-S8-C9 -117°; P6-S8-C9-C10 106°; S8 on C9 axial", "delta_e_kj_per_mol": 3.97}
{"conformer": "4", "shape": "C1-C2-N4-C5 -34°; C2-N4-C5-P6 -70°; N4-C5-P6-C7 -75°; C5-P6-S8-C9 -109°; P6-S8-C9-C10 166°; S8 on C9 equatorial", "delta_e_kj_per_mol": 8.56}
{"conformer": "5", "shape": "C1-C2-N4-C5 140°; C2-N4-C5-P6 -78°; N4-C5-P6-C7 -82°; C5-P6-S8-C9 -113°; P6-S8-C9-C10 83°; S8 on C9 equatorial", "delta_e_kj_per_mol": 18.14}